Geometry (calculated, isolated molecules, Å, at the energy minimum):

38
C12H22BrNO2
H 2.64 0.18 1.97
C -1.49 -0.65 0.51
H 1.65 1.17 -3.42
C -2.32 1.37 1.57
H 2.35 1.29 -1.80
H -2.59 3.21 2.66
O -2.63 -1.04 0.27
H 0.43 -1.71 -3.05
C 1.17 -1.40 2.13
C -0.39 1.35 -1.66
H 0.03 2.02 -0.92
H -1.39 1.06 -1.35
H 2.90 -1.17 0.84
H -2.78 1.75 0.66
C 0.30 -2.25 1.22
H -1.36 2.14 3.34
H -0.49 1.90 -2.60
C 1.84 0.63 -2.49
H -0.69 -2.17 -0.68
H -0.25 -0.30 -3.87
C -0.16 -0.80 -2.90
H -1.02 3.07 1.87
C 0.85 -0.65 -0.63
C -1.79 2.51 2.41
C 2.14 -0.54 1.33
H -1.16 -1.09 -2.58
H 2.49 -0.21 -2.72
H -3.09 0.81 2.10
H -0.50 -2.73 1.78
H 1.72 -2.03 2.82
C 0.51 0.14 -1.90
H 1.60 -1.39 -0.93
C -0.28 -1.45 0.03
N -1.24 0.46 1.24
O 1.45 0.21 0.33
H 0.52 -0.75 2.71
Br 1.34 -3.77 0.53
H -0.30 0.83 1.17

Structure: CCNC(=O)[C@@H]1[C@@H](Br)CCO[C@@H]1C(C)(C)C

38
C12H22BrNO2
H -2.83 -0.23 -0.50
C 0.36 -2.23 0.65
Br 0.88 1.75 -2.74
O -1.39 -1.66 -0.87
C -0.10 0.26 -1.92
H 1.64 3.70 1.88
H -1.78 0.29 -3.24
H -1.18 -2.95 1.99
H -3.03 -1.23 -1.96
H 0.08 -4.13 1.63
C -0.11 1.38 0.34
C 0.74 3.45 1.32
H -0.49 4.26 -0.26
H 1.93 -0.93 1.45
C -0.53 -3.34 1.20
H 0.27 5.48 0.77
H 1.23 4.62 -0.43
H 0.29 -0.61 -2.44
C -1.59 0.40 -2.17
C -0.54 -1.11 0.12
C 1.22 -1.68 1.79
H 1.93 -2.05 -0.86
H -1.17 -0.75 0.94
C 1.25 -2.80 -0.46
C 0.42 4.52 0.28
N 0.95 2.14 0.72
H 0.60 -1.24 2.57
H 1.83 1.96 0.28
H 1.32 -0.06 -0.37
O -1.26 1.66 0.62
H 1.85 -3.62 -0.06
C 0.25 0.12 -0.44
H 0.64 -3.18 -1.28
H -1.16 -3.76 0.42
H 1.79 -2.49 2.24
C -2.31 -0.69 -1.35
H -0.08 3.35 2.02
H -1.93 1.39 -1.87

Structure: CCNC(=O)[C@@H]1[C@H](Br)CCO[C@H]1C(C)(C)C

38
C12H22BrNO2
H 1.15 3.91 -1.16
H 0.09 -4.20 0.49
H 2.55 1.91 -1.49
C -1.63 -0.10 1.79
H 1.47 0.00 0.03
Br 2.11 -0.72 -2.79
H -2.20 2.57 1.49
C 0.68 2.93 -1.24
H -0.43 -5.11 -1.79
H 0.02 0.58 -2.57
H -0.27 3.05 -1.76
H -1.99 -0.10 2.82
C 0.05 -4.14 -1.68
H -1.20 1.39 -0.44
H 1.35 1.59 2.31
H 0.33 0.79 3.52
C 0.60 0.80 2.47
O 0.46 2.49 0.08
H -1.35 -3.43 -0.20
O -1.33 -1.15 -1.22
H -0.31 -3.48 -2.46
C 0.92 0.60 -1.95
C -0.64 1.06 1.62
H 1.29 -2.18 0.14
H 1.74 2.28 -3.01
C -0.27 -3.55 -0.31
H -1.67 2.19 3.13
H -2.49 0.01 1.13
C -0.24 -1.14 -0.66
C -0.27 1.27 0.14
C 0.55 0.15 -0.54
C 1.58 1.96 -1.98
H 1.06 -0.16 2.23
C -1.33 2.34 2.11
H -1.18 -1.07 1.60
N 0.32 -2.24 -0.12
H 1.13 -4.27 -1.80
H -0.66 3.19 2.08

Structure: CCNC(=O)[C@H]1[C@H](Br)CCO[C@@H]1C(C)(C)C

31
C16H10N4S
H 2.94 1.28 1.66
C -1.89 2.50 -1.70
H -2.59 3.32 -1.59
S 1.18 -0.82 -2.20
C -0.94 0.43 -0.74
N -2.61 0.98 1.54
C 4.16 -1.28 0.14
H -1.31 -2.85 3.50
H 0.51 1.28 -3.71
H 0.03 -3.54 1.52
N 3.30 -1.46 -0.86
C -1.24 -2.20 2.63
N 4.09 -0.33 1.08
N 2.13 0.43 -0.03
H -3.25 2.63 0.53
C -0.07 0.39 -1.88
C -0.48 -2.59 1.52
C -1.10 2.39 -2.82
C -1.01 -0.51 0.37
H -2.54 -0.68 3.41
H 4.98 -1.98 0.20
C -0.17 1.34 -2.88
H -1.15 3.11 -3.62
C -1.91 -1.01 2.60
C 2.31 -0.57 -0.89
C -0.37 -1.76 0.42
C -2.61 1.75 0.50
C 3.05 0.49 0.93
H 0.21 -2.11 -0.42
C -1.81 1.55 -0.67
C -1.83 -0.16 1.48

Structure: c1cc(Sc2ncncn2)c2c(c1)cnc1ccccc12

27
C9H16O2
H 0.22 1.54 -0.72
H 2.40 0.75 -1.20
C 0.26 1.25 0.33
H 1.06 -1.60 -2.62
O -0.23 -0.85 1.31
H -0.91 1.48 2.13
H 0.62 -2.95 0.10
C -0.95 1.75 1.08
C 1.55 -2.40 -0.06
C 2.57 -0.24 -0.79
H 3.14 -0.15 0.13
C -3.45 1.26 1.36
H 1.18 1.69 0.74
O -2.27 0.77 -0.65
C 1.26 -0.99 -0.56
H -0.47 -1.60 -1.73
H 2.09 -2.38 0.88
C -2.24 1.21 0.48
C 0.47 -1.07 -1.88
H -1.01 2.85 1.03
H -4.34 1.02 0.78
H -3.55 2.23 1.83
H 2.14 -2.94 -0.80
H -3.33 0.52 2.15
H 0.23 -0.08 -2.27
C 0.38 -0.26 0.44
H 3.18 -0.80 -1.51

Structure: CC(=O)CCC(=O)C(C)(C)C

20
C4H9O6P
C -1.14 -0.08 1.38
H -0.52 0.81 1.57
C -0.27 -1.29 1.12
O 1.55 0.03 -2.63
O 2.53 1.93 -1.22
O 1.21 0.06 -0.13
H 1.18 -0.86 -2.50
H 0.42 -1.43 1.95
H -0.87 -2.19 1.00
C -2.70 1.29 0.32
O 0.58 -1.90 -1.05
H -3.27 1.37 -0.60
O -1.94 0.11 0.24
P 2.23 0.52 -1.31
O 3.46 -0.46 -1.10
C 0.53 -1.11 -0.13
H -2.05 2.17 0.41
H 4.22 0.02 -0.76
H -3.38 1.26 1.17
H -1.76 -0.25 2.27

Structure: COCCC(=O)OP(=O)(O)O